Conformers of CC(=O)CC[C@@H](C)O, computed (gas phase, atoms numbered as in the SMILES, hydrogens last, ±0.004 eV)

conformer	shape	ΔE (eV)
1	C1-C2-C4-C5 -93°; C2-C4-C5-C6 -52°; C4-C5-C6-C7 -167°; C5-C6-O8-H20 76°; hydrogen bond O8-H···O3 2.10 Å	0.000
2	C1-C2-C4-C5 171°; C2-C4-C5-C6 71°; C4-C5-C6-C7 154°; C5-C6-O8-H20 39°; hydrogen bond O8-H···O3 1.87 Å	0.014
3	C1-C2-C4-C5 171°; C2-C4-C5-C6 -70°; C4-C5-C6-C7 -178°; C5-C6-O8-H20 -179°	0.016
4	C1-C2-C4-C5 86°; C2-C4-C5-C6 72°; C4-C5-C6-C7 172°; C5-C6-O8-H20 69°; hydrogen bond O8-H···O3 2.06 Å	0.040
5	C1-C2-C4-C5 -169°; C2-C4-C5-C6 -67°; C4-C5-C6-C7 -40°; C5-C6-O8-H20 -45°; hydrogen bond O8-H···O3 1.87 Å	0.043